Deprotonation enthalpies of CC(=O)Oc1ccnc(CN)n1, computed (isolated molecules, 298.15 K, ±2 kJ/mol):

| ion formed | atom | deprotonation enthalpy (kJ/mol) |
| --- | --- | --- |
| [CH2-]C(=O)Oc1ccnc(CN)n1 | C | 1466.9 |